Bond dissociation enthalpy by substituent, computed (isolated molecules, 298.15 K, from a machine-learned potential, ±3 kJ/mol):

{"substituent": "carboxymethyl", "molecule": "COc1ccc(C(O)(CCC(=O)O)OC)cc1", "product": "CO[C](O)c1ccc(OC)cc1 + [CH2]CC(=O)O", "bond_dissociation_enthalpy_kj_per_mol": 341}
{"substituent": "amino", "molecule": "COc1ccc(C(O)(CN)OC)cc1", "product": "CO[C](O)c1ccc(OC)cc1 + [CH2]N", "bond_dissociation_enthalpy_kj_per_mol": 327}
{"substituent": "methoxymethyl", "molecule": "COCCC(O)(OC)c1ccc(OC)cc1", "product": "[CH2]COC + CO[C](O)c1ccc(OC)cc1", "bond_dissociation_enthalpy_kj_per_mol": 354}
{"substituent": "allyl", "molecule": "C=CCCC(O)(OC)c1ccc(OC)cc1", "product": "[CH2]CC=C + CO[C](O)c1ccc(OC)cc1", "bond_dissociation_enthalpy_kj_per_mol": 342}
{"substituent": "H", "molecule": "COc1ccc(C(C)(O)OC)cc1", "product": "CO[C](O)c1ccc(OC)cc1 + [CH3]", "bond_dissociation_enthalpy_kj_per_mol": 340}
{"substituent": "cyano", "molecule": "COc1ccc(C(O)(CC#N)OC)cc1", "product": "CO[C](O)c1ccc(OC)cc1 + [CH2]C#N", "bond_dissociation_enthalpy_kj_per_mol": 313}

{"substituent": "trimethylsilyl", "molecule": "C[Si](C)(C)CCC(=O)O", "product": "[CH2]C[Si](C)(C)C + O=[C]O", "bond_dissociation_enthalpy_kj_per_mol": 379}
{"substituent": "bromo", "molecule": "O=C(O)CCBr", "product": "O=[C]O + [CH2]CBr", "bond_dissociation_enthalpy_kj_per_mol": 376}
{"substituent": "acetamido", "molecule": "CC(=O)NCCC(=O)O", "product": "[CH2]CNC(C)=O + O=[C]O", "bond_dissociation_enthalpy_kj_per_mol": 401}
{"substituent": "trifluoromethoxy", "molecule": "O=C(O)CCOC(F)(F)F", "product": "O=[C]O + [CH2]COC(F)(F)F", "bond_dissociation_enthalpy_kj_per_mol": 389}
{"substituent": "4-nitrophenyl", "molecule": "O=C(O)CCc1ccc([N+](=O)[O-])cc1", "product": "O=[C]O + [CH2]Cc1ccc([N+](=O)[O-])cc1", "bond_dissociation_enthalpy_kj_per_mol": 392}
{"substituent": "4-fluorophenyl", "molecule": "O=C(O)CCc1ccc(F)cc1", "product": "O=[C]O + [CH2]Cc1ccc(F)cc1", "bond_dissociation_enthalpy_kj_per_mol": 392}
{"substituent": "phenoxy", "molecule": "O=C(O)CCOc1ccccc1", "product": "O=[C]O + [CH2]COc1ccccc1", "bond_dissociation_enthalpy_kj_per_mol": 391}
{"substituent": "methoxymethyl", "molecule": "COCCCC(=O)O", "product": "[CH2]CCOC + O=[C]O", "bond_dissociation_enthalpy_kj_per_mol": 392}
{"substituent": "trifluoromethyl", "molecule": "O=C(O)CCC(F)(F)F", "product": "O=[C]O + [CH2]CC(F)(F)F", "bond_dissociation_enthalpy_kj_per_mol": 391}
{"substituent": "carboxymethyl", "molecule": "O=C(O)CCCC(=O)O", "product": "O=[C]O + [CH2]CCC(=O)O", "bond_dissociation_enthalpy_kj_per_mol": 393}
{"substituent": "isopropenyl", "molecule": "C=C(C)CCC(=O)O", "product": "[CH2]CC(=C)C + O=[C]O", "bond_dissociation_enthalpy_kj_per_mol": 390}
{"substituent": "aminomethyl", "molecule": "NCCCC(=O)O", "product": "[CH2]CCN + O=[C]O", "bond_dissociation_enthalpy_kj_per_mol": 393}
{"substituent": "mercapto", "molecule": "O=C(O)CCS", "product": "O=[C]O + [CH2]CS", "bond_dissociation_enthalpy_kj_per_mol": 388}
{"substituent": "benzyl", "molecule": "O=C(O)CCCc1ccccc1", "product": "O=[C]O + [CH2]CCc1ccccc1", "bond_dissociation_enthalpy_kj_per_mol": 392}
{"substituent": "dimethylamino", "molecule": "CN(C)CCC(=O)O", "product": "[CH2]CN(C)C + O=[C]O", "bond_dissociation_enthalpy_kj_per_mol": 395}
{"substituent": "methoxycarbonyl", "molecule": "COC(=O)CCC(=O)O", "product": "[CH2]CC(=O)OC + O=[C]O", "bond_dissociation_enthalpy_kj_per_mol": 393}
{"substituent": "chloromethyl", "molecule": "O=C(O)CCCCl", "product": "O=[C]O + [CH2]CCCl", "bond_dissociation_enthalpy_kj_per_mol": 393}
{"substituent": "silyl", "molecule": "O=C(O)CC[SiH3]", "product": "O=[C]O + [CH2]C[SiH3]", "bond_dissociation_enthalpy_kj_per_mol": 379}
{"substituent": "dimethylphosphino", "molecule": "CP(C)CCC(=O)O", "product": "[CH2]CP(C)C + O=[C]O", "bond_dissociation_enthalpy_kj_per_mol": 383}
{"substituent": "4-aminophenyl", "molecule": "Nc1ccc(CCC(=O)O)cc1", "product": "[CH2]Cc1ccc(N)cc1 + O=[C]O", "bond_dissociation_enthalpy_kj_per_mol": 392}

{"substituent": "tert-butyl", "molecule": "CC(NC(=O)c1ccccc1)C(C)(C)C", "product": "C[C](NC(=O)c1ccccc1)C(C)(C)C + [H]", "bond_dissociation_enthalpy_kj_per_mol": 399}
{"substituent": "methoxycarbonyl", "molecule": "COC(=O)C(C)NC(=O)c1ccccc1", "product": "COC(=O)[C](C)NC(=O)c1ccccc1 + [H]", "bond_dissociation_enthalpy_kj_per_mol": 351}
{"substituent": "aminomethyl", "molecule": "CC(CN)NC(=O)c1ccccc1", "product": "C[C](CN)NC(=O)c1ccccc1 + [H]", "bond_dissociation_enthalpy_kj_per_mol": 389}
{"substituent": "acetyl", "molecule": "CC(=O)C(C)NC(=O)c1ccccc1", "product": "C[C](NC(=O)c1ccccc1)C(C)=O + [H]", "bond_dissociation_enthalpy_kj_per_mol": 340}
{"substituent": "carbamoyl", "molecule": "CC(NC(=O)c1ccccc1)C(N)=O", "product": "C[C](NC(=O)c1ccccc1)C(N)=O + [H]", "bond_dissociation_enthalpy_kj_per_mol": 360}
{"substituent": "hydroxy", "molecule": "CC(O)NC(=O)c1ccccc1", "product": "C[C](O)NC(=O)c1ccccc1 + [H]", "bond_dissociation_enthalpy_kj_per_mol": 384}
{"substituent": "isopropyl", "molecule": "CC(C)C(C)NC(=O)c1ccccc1", "product": "C[C](NC(=O)c1ccccc1)C(C)C + [H]", "bond_dissociation_enthalpy_kj_per_mol": 396}
{"substituent": "hydroxymethyl", "molecule": "CC(CO)NC(=O)c1ccccc1", "product": "C[C](CO)NC(=O)c1ccccc1 + [H]", "bond_dissociation_enthalpy_kj_per_mol": 386}
{"substituent": "cyclopropyl", "molecule": "CC(NC(=O)c1ccccc1)C1CC1", "product": "C[C](NC(=O)c1ccccc1)C1CC1 + [H]", "bond_dissociation_enthalpy_kj_per_mol": 391}
{"substituent": "fluoro", "molecule": "CC(F)NC(=O)c1ccccc1", "product": "C[C](F)NC(=O)c1ccccc1 + [H]", "bond_dissociation_enthalpy_kj_per_mol": 411}
{"substituent": "acetamido", "molecule": "CC(=O)NC(C)NC(=O)c1ccccc1", "product": "C[C](NC(C)=O)NC(=O)c1ccccc1 + [H]", "bond_dissociation_enthalpy_kj_per_mol": 381}
{"substituent": "methylthio", "molecule": "CSC(C)NC(=O)c1ccccc1", "product": "CS[C](C)NC(=O)c1ccccc1 + [H]", "bond_dissociation_enthalpy_kj_per_mol": 388}
{"substituent": "ethyl", "molecule": "CCC(C)NC(=O)c1ccccc1", "product": "CC[C](C)NC(=O)c1ccccc1 + [H]", "bond_dissociation_enthalpy_kj_per_mol": 396}
{"substituent": "bromo", "molecule": "CC(Br)NC(=O)c1ccccc1", "product": "C[C](Br)NC(=O)c1ccccc1 + [H]", "bond_dissociation_enthalpy_kj_per_mol": 403}
{"substituent": "formyl", "molecule": "CC(C=O)NC(=O)c1ccccc1", "product": "C[C](C=O)NC(=O)c1ccccc1 + [H]", "bond_dissociation_enthalpy_kj_per_mol": 329}
{"substituent": "mercapto", "molecule": "CC(S)NC(=O)c1ccccc1", "product": "C[C](S)NC(=O)c1ccccc1 + [H]", "bond_dissociation_enthalpy_kj_per_mol": 387}
{"substituent": "acetoxy", "molecule": "CC(=O)OC(C)NC(=O)c1ccccc1", "product": "C[C](NC(=O)c1ccccc1)OC(C)=O + [H]", "bond_dissociation_enthalpy_kj_per_mol": 406}
{"substituent": "amino", "molecule": "CC(N)NC(=O)c1ccccc1", "product": "C[C](N)NC(=O)c1ccccc1 + [H]", "bond_dissociation_enthalpy_kj_per_mol": 389}
{"substituent": "cyano", "molecule": "CC(C#N)NC(=O)c1ccccc1", "product": "C[C](C#N)NC(=O)c1ccccc1 + [H]", "bond_dissociation_enthalpy_kj_per_mol": 360}
{"substituent": "benzyl", "molecule": "CC(Cc1ccccc1)NC(=O)c1ccccc1", "product": "C[C](Cc1ccccc1)NC(=O)c1ccccc1 + [H]", "bond_dissociation_enthalpy_kj_per_mol": 394}